Computed electron affinities of radicals (gas phase, 298.15 K, machine-learned potential, ±2 kJ/mol)

radical: anion; electron affinity (kJ/mol)
[C]#CCC([SiH3])=NO: [C-]#CCC([SiH3])=NO; 317.2
O=[N+]([O-])C1=C[N]C(F)=N1: O=[N+]([O-])c1c[n-]c(F)n1; 379.8
[CH2]C(=O)C=CC(C=O)C1CO1: [CH2-]C(=O)C=CC(C=O)C1CO1; 236.8
CC(=O)C=C[C](C=O)C1CO1: CC(=O)C=C[C-](C=O)C1CO1; 276.4
CP(C)C=C([O])CC1CO1: CP(C)C=C([O-])CC1CO1; 212.9
[CH2]C(=O)NCC(N)Cc1ccccc1: [CH2-]C(=O)NCC(N)Cc1ccccc1; 171.1
CC(=O)[N]CC(N)Cc1ccccc1: CC(=O)[N-]CC(N)Cc1ccccc1; 273.8
CC(=O)NCC([NH])Cc1ccccc1: CC(=O)NCC([NH-])Cc1ccccc1; 165.3